# Conformers (calculated, gas phase, atoms numbered as in the SMILES, hydrogens last, ±0.004 eV)

## C#CC[C@@H]1C[C@H]1/C=C\C(=C)C

conformer	shape	ΔE (eV)
1	C2-C3-C4-C5 37°; C5-C6-C7-C8 -149°; C7-C8-C9-C10 180°	0.000
2	C2-C3-C4-C5 152°; C5-C6-C7-C8 -158°; C7-C8-C9-C10 -45°	0.009
3	C2-C3-C4-C5 148°; C5-C6-C7-C8 -160°; C7-C8-C9-C10 178°	0.017
4	C2-C3-C4-C5 -84°; C5-C6-C7-C8 -145°; C7-C8-C9-C10 179°	0.031

## C#CC[C@@H]1C[C@@H]1Cc1ccccc1

conformer	shape	ΔE (eV)
1	C2-C3-C4-C5 149°; C5-C6-C7-C8 84°; C6-C7-C8-C9 -98°	0.000
2	C2-C3-C4-C5 -85°; C5-C6-C7-C8 -154°; C6-C7-C8-C9 110°	0.008
3	C2-C3-C4-C5 -83°; C5-C6-C7-C8 -157°; C6-C7-C8-C9 101°	0.010
4	C2-C3-C4-C5 165°; C5-C6-C7-C8 -164°; C6-C7-C8-C9 104°	0.019